# Reaction energies, computed (isolated molecules, 298.15 K, from a machine-learned potential, ±0.8 kcal/mol)

reaction,type,ΔH (kcal/mol)
CSCC(=O)c1cccc(CCBr)c1 ⇌ C=Cc1cccc(C(=O)CSC)c1 + hydrogen bromide (Br),reverse of the addition of hydrogen bromide to the C=C bond,15.1
C=Cc1cccc(C(=O)CSC)c1[N+](=O)[O-] + water (O) ⇌ C=Cc1cccc(C(=O)CSC)c1 + nitric acid (O[N+](=O)[O-]),reverse of the nitration of the aromatic ring with nitric acid,22.5
O=C(C[N+](=O)[O-])c1cccc(C(Br)CBr)c1 ⇌ C=Cc1cccc(C(=O)C[N+](=O)[O-])c1 + bromine (BrBr),reverse of the addition of bromine to the C=C bond,25.8
C=Cc1cccc(C(=O)C(Cl)[N+](=O)[O-])c1 + hydrogen chloride (Cl) ⇌ C=Cc1cccc(C(=O)C[N+](=O)[O-])c1 + chlorine (ClCl),reverse of the chlorination of a saturated carbon,22.2
CC(=O)C(Cl)C(=O)c1cccc(C#N)c1 + hydrogen chloride (Cl) ⇌ CC(=O)CC(=O)c1cccc(C#N)c1 + chlorine (ClCl),reverse of the chlorination of a saturated carbon,23.8
CC(=O)CC(=O)c1ccc(Cl)c(C#N)c1 + hydrogen chloride (Cl) ⇌ CC(=O)CC(=O)c1cccc(C#N)c1 + chlorine (ClCl),reverse of the chlorination of the aromatic ring,27.2